Tautomers (computed, gas phase, 298.15 K, ±3 kJ/mol)

tautomer A,tautomer B,ΔH (A to B) (kJ/mol),ΔG (A to B) (kJ/mol)
C=C(C=CC(C)=O)c1ccc(N)cc1,C=C(O)C=CC(=C)c1ccc(N)cc1,41.4,44.1
C=C(C=CC(C)=O)c1ccc(N)cc1,C=C(O)C=CC(C)=C1C=CC(=N)C=C1,104.5,106.0
C=C(C=CC(C)=O)c1ccc(N)cc1,CC(=O)C=CC(C)=C1C=CC(=N)C=C1,64.6,62.9
CS(=O)(=O)C1CCC(=O)C(C2CC2)C1,CS(=O)(=O)C1CC=C(O)C(C2CC2)C1,34.2,35.8
CS(=O)(=O)C1CCC(=O)C(C2CC2)C1,CS(=O)(=O)C1CCC(O)=C(C2CC2)C1,24.8,25.9